**Vibrations, calculated (isolated molecules, harmonic)**

**CC(=O)N[C@]12CCCC[C@H]1CC[C@@H](CN[C@@H]1NC[C@H]1C(C)(C)C)C2, C20H37N3O**

Harmonic vibrations (cm^-1): 17, 18, 28, 36, 42, 60, 66, 84, 106, 123, 133, 142, 162, 178, 202, 207, 225, 232, 241, 266, 271, 283, 291, 321, 327, 348, 362, 368, 391, 407, 417, 424, 428, 441, 458, 483, 513, 528, 550, 563, 578, 604, 630, 644, 664, 760, 769, 778, 792, 829, 853, 858, 876, 888, 907, 924, 934, 949, 949, 952, 959, 963, 979, 985, 994, 1002, 1008, 1011, 1030, 1035, 1052, 1056, 1058, 1067, 1069, 1074, 1103, 1106, 1117, 1128, 1130, 1146, 1153, 1166, 1181, 1185, 1198, 1205, 1215, 1240, 1244, 1248, 1262, 1269, 1271, 1288, 1298, 1302, 1308, 1313, 1319, 1326, 1337, 1338, 1357, 1362, 1366, 1368, 1368, 1379, 1384, 1392, 1394, 1399, 1400, 1401, 1403, 1404, 1425, 1432, 1476, 1481, 1486, 1489, 1490, 1491, 1496, 1496, 1500, 1503, 1506, 1509, 1510, 1514, 1516, 1519, 1524, 1530, 1539, 1739, 2958, 2974, 3008, 3016, 3017, 3020, 3022, 3023, 3025, 3026, 3028, 3029, 3034, 3036, 3038, 3039, 3042, 3053, 3066, 3069, 3075, 3079, 3093, 3094, 3097, 3097, 3101, 3104, 3109, 3112, 3112, 3130, 3136, 3156, 3489, 3517, 3644
Zero-point energy: 15.178 eV
Entropy at 298.15 K (vibrations below 60 cm^-1 counted as 60): 708.2 J/(mol K)
Rotational constants (GHz): 0.379, 0.107, 0.105

**CC(=O)N[C@]12CCCC[C@H]1CCC2, C11H19NO**

Harmonic vibrations (cm^-1): 42, 71, 77, 107, 134, 172, 192, 236, 296, 323, 356, 370, 395, 414, 466, 493, 550, 591, 627, 646, 670, 757, 797, 806, 846, 865, 897, 922, 935, 943, 970, 1002, 1025, 1041, 1054, 1058, 1060, 1063, 1089, 1108, 1156, 1166, 1192, 1201, 1241, 1265, 1268, 1289, 1292, 1309, 1327, 1328, 1335, 1361, 1372, 1374, 1387, 1395, 1403, 1405, 1479, 1488, 1491, 1493, 1495, 1498, 1502, 1511, 1525, 1543, 1741, 2998, 3012, 3024, 3031, 3038, 3049, 3055, 3057, 3062, 3068, 3078, 3083, 3094, 3106, 3114, 3132, 3138, 3149, 3643
Zero-point energy: 7.887 eV
Entropy at 298.15 K (vibrations below 60 cm^-1 counted as 60): 465.0 J/(mol K)
Rotational constants (GHz): 1.171, 0.659, 0.539

**CC(=O)N[C@]12CCCCC[C@H]1CCSC2, C12H21NOS**

Harmonic vibrations (cm^-1): 46, 75, 85, 95, 101, 127, 166, 214, 235, 272, 275, 294, 303, 341, 371, 388, 422, 443, 469, 514, 533, 545, 584, 641, 667, 690, 721, 755, 784, 825, 838, 867, 888, 925, 940, 947, 964, 982, 998, 1011, 1054, 1058, 1063, 1077, 1099, 1117, 1132, 1141, 1158, 1170, 1223, 1230, 1241, 1252, 1267, 1290, 1305, 1310, 1321, 1339, 1345, 1368, 1372, 1385, 1395, 1402, 1404, 1406, 1414, 1459, 1475, 1478, 1485, 1493, 1495, 1496, 1501, 1512, 1516, 1542, 1736, 3020, 3027, 3030, 3034, 3035, 3045, 3051, 3053, 3053, 3061, 3063, 3067, 3077, 3079, 3089, 3107, 3110, 3131, 3132, 3156, 3572
Zero-point energy: 8.732 eV
Entropy at 298.15 K (vibrations below 60 cm^-1 counted as 60): 508.0 J/(mol K)
Rotational constants (GHz): 0.613, 0.521, 0.378

**CC(=O)N[C@]12CCCCC[C@@H]1CCSC2, C12H21NOS**

Harmonic vibrations (cm^-1): 36, 64, 74, 85, 125, 135, 182, 205, 248, 268, 282, 294, 326, 338, 362, 382, 432, 445, 453, 484, 512, 545, 575, 626, 641, 700, 754, 765, 812, 815, 843, 864, 878, 907, 937, 960, 978, 993, 999, 1029, 1032, 1058, 1071, 1086, 1091, 1114, 1121, 1132, 1142, 1188, 1208, 1225, 1243, 1262, 1270, 1293, 1296, 1317, 1322, 1323, 1331, 1367, 1380, 1384, 1394, 1396, 1398, 1404, 1407, 1460, 1472, 1478, 1488, 1490, 1493, 1495, 1497, 1504, 1509, 1543, 1746, 3011, 3015, 3016, 3019, 3027, 3030, 3031, 3039, 3048, 3054, 3058, 3063, 3066, 3070, 3075, 3105, 3107, 3124, 3133, 3157, 3642
Zero-point energy: 8.721 eV
Entropy at 298.15 K (vibrations below 60 cm^-1 counted as 60): 508.8 J/(mol K)
Rotational constants (GHz): 0.668, 0.475, 0.367